Conformers (calculated, isolated molecules, atoms numbered as in the SMILES, hydrogens last, ±0.4 kJ/mol)

OCC[C@@H]1CN[C@@H]2NCCC[C@@H]12

conformer: shape | relative energy (kJ/mol)
1: H13-O1-C2-C3 -178°; O1-C2-C3-C4 -179°; C2-C3-C4-C5 -67°; N6 on C7 equatorial; C4 on C12 equatorial | 0.0
2: H13-O1-C2-C3 178°; O1-C2-C3-C4 58°; C2-C3-C4-C5 178°; N6 on C7 equatorial; C4 on C12 equatorial | 0.2
3: H13-O1-C2-C3 -62°; O1-C2-C3-C4 -178°; C2-C3-C4-C5 -67°; N6 on C7 equatorial; C4 on C12 equatorial | 0.5
4: H13-O1-C2-C3 178°; O1-C2-C3-C4 173°; C2-C3-C4-C5 179°; N6 on C7 equatorial; C4 on C12 equatorial | 1.7
5: H13-O1-C2-C3 -178°; O1-C2-C3-C4 -61°; C2-C3-C4-C5 -63°; N6 on C7 equatorial; C4 on C12 equatorial | 4.3

OCC[C@@H]1CN[C@@H]2NCCC[C@H]12

1: H13-O1-C2-C3 -46°; O1-C2-C3-C4 66°; C2-C3-C4-C5 22°; N6 on C7 equatorial; C4 on C12 axial; hydrogen bond O1-H···N8 1.91 Å | 0.0
2: H13-O1-C2-C3 -64°; O1-C2-C3-C4 -62°; C2-C3-C4-C5 -69°; N6 on C7 equatorial; C4 on C12 axial | 1.2
3: H13-O1-C2-C3 -60°; O1-C2-C3-C4 -179°; C2-C3-C4-C5 -71°; N6 on C7 equatorial; C4 on C12 axial | 1.5
4: H13-O1-C2-C3 -178°; O1-C2-C3-C4 -180°; C2-C3-C4-C5 -70°; N6 on C7 equatorial; C4 on C12 axial | 2.4
5: H13-O1-C2-C3 -67°; O1-C2-C3-C4 76°; C2-C3-C4-C5 46°; hydrogen bond O1-H···N8 1.86 Å | 5.9

OCC[C@@H]1CN[C@H]2NCCC[C@@H]12

1: H13-O1-C2-C3 69°; O1-C2-C3-C4 -69°; C2-C3-C4-C5 63°; hydrogen bond O1-H···N6 1.90 Å | 0.0
2: H13-O1-C2-C3 174°; O1-C2-C3-C4 59°; C2-C3-C4-C5 177°; N6 on C7 equatorial; C4 on C12 axial | 2.4
3: H13-O1-C2-C3 179°; O1-C2-C3-C4 61°; C2-C3-C4-C5 -77°; N6 on C7 equatorial; C4 on C12 axial | 4.4
4: H13-O1-C2-C3 68°; O1-C2-C3-C4 -64°; C2-C3-C4-C5 -64°; N6 on C7 equatorial; C4 on C12 axial | 4.4
5: H13-O1-C2-C3 -176°; O1-C2-C3-C4 -169°; C2-C3-C4-C5 71°; N6 on C7 equatorial; C4 on C12 axial | 9.8

OCC[C@@H]1CNC[C@H]2CCC[C@@H]12

1: H13-O1-C2-C3 -61°; O1-C2-C3-C4 -172°; C2-C3-C4-C5 -67°; C3 on C4 equatorial; C9 on C8 axial; C11 on C12 equatorial | 0.0
2: H13-O1-C2-C3 67°; O1-C2-C3-C4 -65°; C2-C3-C4-C5 -68°; C3 on C4 equatorial; C9 on C8 axial; C11 on C12 equatorial | 2.8
3: H13-O1-C2-C3 -174°; O1-C2-C3-C4 -173°; C2-C3-C4-C5 -65°; C3 on C4 equatorial; C9 on C8 axial; C11 on C12 equatorial | 2.9
4: H13-O1-C2-C3 58°; O1-C2-C3-C4 -177°; C2-C3-C4-C5 -68°; C3 on C4 equatorial; C9 on C8 axial; C11 on C12 equatorial | 3.0
5: H13-O1-C2-C3 -62°; O1-C2-C3-C4 -172°; C2-C3-C4-C5 -68°; C3 on C4 equatorial; C9 on C8 axial; C11 on C12 equatorial | 3.2